# Computed conformers of COc1ccc(C[C@H](Cl)C2CC2)cc1 (gas phase, atoms numbered as in the SMILES, hydrogens last, machine-learned potential, ±0.1 kcal/mol)

conformer: shape, ΔE (kcal/mol)
- 1: C1-O2-C3-C4 -1°; C5-C6-C7-C8 -99°; C6-C7-C8-Cl9 -172°; C7-C8-C10-C11 -89°, 0.00
- 2: C1-O2-C3-C4 180°; C5-C6-C7-C8 -82°; C6-C7-C8-Cl9 -67°; C7-C8-C10-C11 -87°, 0.52
- 3: C1-O2-C3-C4 -179°; C5-C6-C7-C8 -89°; C6-C7-C8-Cl9 69°; C7-C8-C10-C11 -153°, 0.56
- 4: C1-O2-C3-C4 180°; C5-C6-C7-C8 97°; C6-C7-C8-Cl9 -66°; C7-C8-C10-C11 -157°, 0.64
- 5: C1-O2-C3-C4 -1°; C5-C6-C7-C8 -101°; C6-C7-C8-Cl9 -174°; C7-C8-C10-C11 154°, 0.74